## Calculated bonds broken and formed (gas phase, 298.15 K, bond dissociation enthalpies in kcal/mol, ±0.5 kcal/mol)

CCC(C)(C)CN + ammonia (N) -> CCC(C)(C)N + methylamine (CN): ΔH 8.1 kcal/mol
  broken: C-C in CCC(C)(C)CN 79.2, N-H in ammonia (N) 107.2
  formed: C-N in CCC(C)(C)N 85.6, C-H in methylamine (CN) 92.7